## Computed bond dissociation enthalpies of CCN(C)C(=O)CBr (isolated molecules, 298.15 K, from a machine-learned potential, ±0.5 kcal/mol)

bond: radicals formed | bond dissociation enthalpy (kcal/mol)
C-Br: [CH2]C(=O)N(C)CC + [Br] | 65.6
C-C: [CH3] + [CH2]N(C)C(=O)CBr | 82.5
C-C: CCN(C)[C]=O + [CH2]Br | 83.0
C-N: CC[N]C(=O)CBr + [CH3] | 88.6
C-N: [CH2]C + C[N]C(=O)CBr | 89.6
C-N: CC[N]C + O=[C]CBr | 90.1
C-H: [CH2]N(CC)C(=O)CBr + [H] | 92.4
C-H: C[CH]N(C)C(=O)CBr + [H] | 93.2
C-H: CCN(C)C(=O)[CH]Br + [H] | 95.5
C-H: [CH2]CN(C)C(=O)CBr + [H] | 102.4